Calculated reaction enthalpies from bond strengths (isolated molecules, 298.15 K, bond dissociation enthalpies in kJ/mol, ±3 kJ/mol)

Cc1cccc(C(=O)OCC(N)=O)c1 + C -> CC + NC(=O)COC(=O)c1ccccc1; broken C-C in Cc1cccc(C(=O)OCC(N)=O)c1 434.7, C-H in C 438.0; formed C-C in CC 376.5, C-H in NC(=O)COC(=O)c1ccccc1 473.4; ΔH 872.7 - 849.9 = 22.8 kJ/mol